Proton affinities, calculated (isolated molecules, 298.15 K, from a machine-learned potential, ±0.5 kcal/mol)

CP(C)CO[N+](=O)[O-]:

ion formed               atom  proton affinity (kcal/mol)
C[PH+](C)CO[N+](=O)[O-]  P     215.1

CS(=O)(=O)CO[N+](=O)[O-]:

ion formed                    atom  proton affinity (kcal/mol)
CS(=O)(=[OH+])CO[N+](=O)[O-]  O     184.3

N#CCCO[N+](=O)[O-]:

ion formed              atom  proton affinity (kcal/mol)
[NH+]#CCCO[N+](=O)[O-]  N     183.8